Calculated positions (Å), displacements from the relaxed shape (Å), forces (kcal/mol/Å, ±0.2) and work on the way back, half of force times distance (kcal/mol), a distorted molecule. Atoms in the order of the SMILES, hydrogens last

NC(=O)/C=C/[C@@H](O)S

15
positions, displacements, forces, work
N 1.861 0.145 2.390 -0.019 -0.022 0.086 -58.6 -63.4 -61.5 1.4
C 1.248 0.685 1.337 0.041 -0.154 0.004 -57.0 151.0 -69.4 12.9
O 1.235 1.980 1.162 0.043 -0.075 -0.112 12.7 -95.9 21.8 -2.6
C 0.398 -0.102 0.273 -0.097 -0.065 -0.090 17.5 256.9 7.6 9.5
C -0.274 0.586 -0.723 -0.089 0.074 -0.081 92.5 -27.5 70.1 8.0
C -0.823 -0.279 -1.709 0.120 -0.009 -0.051 -87.4 20.1 -17.9 4.9
O -0.764 -1.626 -1.428 -0.055 0.016 0.046 3.9 -9.5 -14.8 0.5
S -2.680 0.329 -1.563 0.035 0.168 0.041 10.4 37.8 -138.7 -0.5
H 2.449 0.709 2.886 0.054 0.012 -0.096 43.0 26.4 35.2 0.4
H 1.876 -0.850 2.250 -0.033 -0.016 -0.081 20.4 -3.9 27.2 1.4
H 0.470 -0.999 0.435 -0.071 0.112 -0.042 -1.4 -222.7 16.0 12.8
H -0.114 1.683 -0.813 0.097 0.093 -0.077 -11.4 -25.4 -0.4 1.7
H -0.652 0.087 -2.703 -0.008 0.034 -0.042 13.1 -11.4 -17.3 -0.1
H -1.360 -2.125 -2.020 -0.007 -0.006 -0.019 11.1 16.0 9.0 0.2
H -2.724 -0.101 -0.460 0.133 -0.040 -0.169 -8.8 -48.6 133.1 10.9

Sum of the work: 61.2 kcal/mol. Energy above the relaxed shape: 61.3 kcal/mol